## Enthalpies of isomers, calculated (isolated molecules, 298.15 K)

### C3H6BN3O2 (±1.7 kJ/mol)

isomer: ΔH relative to the lowest isomer listed (kJ/mol)
- OB(O)Nc1ncc[nH]1: 0.0
- Nc1[nH]ncc1B(O)O: 126.0

### C7H12O3Si (±0.9 kJ/mol)

- C=CO[C@@H]([SiH3])/C=C/OC(C)=O: 0.0
- C=CO[C@@H]([SiH3])/C=C\OC(C)=O: 0.7

### C8H9NO2 (±2 kJ/mol)

- N#CCC=C=CCCC(=O)O: 0.0
- CC#C[C@@H](O)CC(=O)CC#N: 89.8
- C#CCCC(=O)C[C@@H](O)C#N: 99.9

### C4H9BN2O3 (±0.8 kJ/mol)

- CC(=O)N[C@@H]1N[C@@H]1B(O)O: 0.0
- CC(=O)N[C@@H]1N[C@H]1B(O)O: 3.6

### C12H9FN4O4S (±1.3 kJ/mol)

- O=[N+]([O-])c1nc(/C=N/c2ccccn2)ccc1S(=O)(=O)CF: 0.0
- O=[N+]([O-])c1nc(/C=N\c2ccccn2)ccc1S(=O)(=O)CF: 27.9

### C8H14O2 (±0.8 kJ/mol)

- O[C@@H]1CCC[C@H]2COC[C@H]21: 0.0
- O[C@@H]1CCC[C@@H]2COC[C@@H]21: 0.8
- O[C@@H]1CCC[C@@H]2COC[C@H]21: 2.6
- O[C@@H]1CCC[C@H]2COC[C@@H]21: 6.9

### C9H12O2S (±0.9 kJ/mol)

- CS/C=C/C=C/C=C\OC(C)=O: 0.0
- CS/C=C/C=C\C=C/OC(C)=O: 5.0
- CS/C=C/C=C/C=C/OC(C)=O: 6.9
- CS/C=C/C=C\C=C\OC(C)=O: 11.8

### C7H12O3 (±0.8 kJ/mol)

- CC/C=C\OCOC(C)=O: 0.0
- CC/C=C/OCOC(C)=O: 1.0